## Effects of one substituent (calculated, gas phase, 298.15 K, ±1.8 kJ/mol)

### Bond dissociation enthalpy

substituent: molecule; product; bond dissociation enthalpy (kJ/mol)
fluoro: CNCF; [CH2]NCF + [H]; 396.2
carbamoyl: CNCC(N)=O; [CH2]NCC(N)=O + [H]; 392.3
H: CNC; [CH2]NC + [H]; 386.0
dimethylamino: CNCN(C)C; [CH2]NCN(C)C + [H]; 387.1
chloro: CNCCl; [CH2]NCCl + [H]; 396.5
methoxy: CNCOC; [CH2]NCOC + [H]; 393.6
isopropyl: CNCC(C)C; [CH2]NCC(C)C + [H]; 384.9
benzyl: CNCCc1ccccc1; [CH2]NCCc1ccccc1 + [H]; 385.3
ethyl: CCCNC; [CH2]NCCC + [H]; 386.5
cyano: CNCC#N; [CH2]NCC#N + [H]; 396.0
ethynyl: C#CCNC; C#CCN[CH2] + [H]; 392.6
methylthio: CNCSC; [CH2]NCSC + [H]; 391.0

substituent: molecule; product; bond dissociation enthalpy (kJ/mol)
hydroxymethyl: CC(C)c1ccc(CO)cc1; CC(C)c1c[c]c(CO)cc1 + [H]; 471.1
H: CC(C)c1ccccc1; CC(C)c1c[c]ccc1 + [H]; 470.0
phenyl: CC(C)c1ccc(-c2ccccc2)cc1; CC(C)c1c[c]c(-c2ccccc2)cc1 + [H]; 470.1
fluoro: CC(C)c1ccc(F)cc1; CC(C)c1c[c]c(F)cc1 + [H]; 480.5
formyl: CC(C)c1ccc(C=O)cc1; CC(C)c1c[c]c(C=O)cc1 + [H]; 473.0
aminomethyl: CC(C)c1ccc(CN)cc1; CC(C)c1c[c]c(CN)cc1 + [H]; 469.3

### Deprotonation enthalpy

substituent: molecule; product; deprotonation enthalpy (kJ/mol)
carboxy: O=C(O)C1CO1; O=C(O)[C-]1CO1; 1569.3
nitro: O=[N+]([O-])C1CO1; O=[N+]([O-])[C-]1CO1; 1525.1
carbamoyl: NC(=O)C1CO1; NC(=O)[C-]1CO1; 1606.9
methylsulfonyl: CS(=O)(=O)C1CO1; CS(=O)(=O)[C-]1CO1; 1537.6
methoxycarbonyl: COC(=O)C1CO1; COC(=O)[C-]1CO1; 1598.0
acetyl: CC(=O)C1CO1; CC(=O)[C-]1CO1; 1583.8
cyano: N#CC1CO1; N#C[C-]1CO1; 1556.8
formyl: O=CC1CO1; O=C[C-]1CO1; 1574.6